Reaction enthalpies from bond strengths (calculated, isolated molecules, 298.15 K, bond dissociation enthalpies in kcal/mol, machine-learned potential, ±0.6 kcal/mol)

Brc1nccc(Cc2ccccc2)n1 + ClCl → ClCc1ccccc1 + Clc1ccnc(Br)n1; broken C-C in Brc1nccc(Cc2ccccc2)n1 88.8, Cl-Cl in ClCl 57.8; formed C-Cl in ClCc1ccccc1 71.6, C-Cl in Clc1ccnc(Br)n1 92.2; ΔH 146.6 - 163.8 = -17.2 kcal/mol

C#Cc1ccnc(C(N)=O)n1 + O → C#Cc1cc(O)nc(C(N)=O)n1 + [H][H]; broken C-H in C#Cc1ccnc(C(N)=O)n1 107.1, O-H in O 118.6; formed C-O in C#Cc1cc(O)nc(C(N)=O)n1 117.4, H-H in [H][H] 104.1; ΔH 225.7 - 221.5 = 4.2 kcal/mol

C#Cc1ccnc(OC(C)=O)n1 + Cl → C#Cc1ccnc(Cl)n1 + CC(=O)O; broken C-O in C#Cc1ccnc(OC(C)=O)n1 100.9, Cl-H in Cl 103.0; formed C-Cl in C#Cc1ccnc(Cl)n1 93.2, O-H in CC(=O)O 109.3; ΔH 203.9 - 202.5 = 1.4 kcal/mol